Reaction energies (calculated, isolated molecules, 298.15 K, from a machine-learned potential, ±0.03 eV)

reaction: type; heat of reaction (eV); Gibbs energy of reaction (eV)
COc1ccnc(Br)c1 + O[N+](=O)[O-] = COc1ccnc(Br)c1[N+](=O)[O-] + O: nitration of the aromatic ring with nitric acid; -0.851; -0.806
COc1ccnc(Br)c1 + ClCl = COc1ccnc(Br)c1Cl + Cl: chlorination of the aromatic ring; -1.064; -1.038
COc1ccnc(Br)c1 + O[N+](=O)[O-] = COc1cc(Br)ncc1[N+](=O)[O-] + O: nitration of the aromatic ring with nitric acid; -0.958; -0.904
COc1ccnc(Br)c1 + Cl = COc1ccnc(Cl)c1 + Br: exchange of bromine for chlorine; 0.025; 0.026
Cc1cccc(NC(=O)Cc2ccccc2)c1 + O[N+](=O)[O-] = Cc1cc(NC(=O)Cc2ccccc2)cc([N+](=O)[O-])c1 + O: nitration of the aromatic ring with nitric acid; -1.347; -1.274
Cc1cccc(NC(=O)Cc2ccccc2)c1 + O[N+](=O)[O-] = Cc1cc(NC(=O)Cc2ccccc2)ccc1[N+](=O)[O-] + O: nitration of the aromatic ring with nitric acid; -1.279; -1.173
Cc1cccc(NC(=O)Cc2ccccc2)c1 + C = CCc1ccccc1 + Cc1cccc(NC=O)c1: exchange of groups with methane; 0.423; 0.294
Cc1cccc(NC(=O)Cc2ccccc2)c1 + ClCl = O=C(Cc1ccccc1)Nc1cccc(CCl)c1 + Cl: chlorination of a saturated carbon; -1.177; -1.121
CC(=O)ON=CC1CC1 + C = CC + O=CON=CC1CC1: exchange of groups with methane; 0.356; 0.319
CC(=O)ON=CC1CC1 + [H][H] = CC(=O)ONCC1CC1: hydrogenation of the C=N bond; -0.782; -0.426
CC(=O)ON=CC1CC1 + [H][H] = CCCC=NOC(C)=O: opening of the three-membered ring with hydrogen; -1.527; -1.195
CC(=O)ON=CC1CC1 + ClCl = O=C(CCl)ON=CC1CC1 + Cl: chlorination of a saturated carbon; -1.001; -0.974
CC(=O)ON=CCC#N + C = CC + N#CCC=NOC=O: exchange of groups with methane; 0.381; 0.345
CC(=O)ON=CCC#N + [H][H] = CC(=O)ONCCC#N: hydrogenation of the C=N bond; -0.966; -0.569
CC(=O)ON=CCC#N + O = CC(=O)ON=CCC(N)=O: addition of water to the C≡N bond; -0.895; -0.438
CC(=O)ON=CCC#N + ClCl = N#CCC=NOC(=O)CCl + Cl: chlorination of a saturated carbon; -0.959; -0.929